Conformers, calculated (isolated molecules, atoms numbered as in the SMILES, hydrogens last, ±0.1 kcal/mol)

CC(C)(C)c1cccc(C2CC2)c1

conformer: shape | relative energy (kcal/mol)
1: C1-C2-C5-C6 0°; C8-C9-C10-C11 35° | 0.00
2: C1-C2-C5-C6 120°; C8-C9-C10-C11 -145° | 0.00
3: C1-C2-C5-C6 0°; C8-C9-C10-C11 56° | 0.92

CC(C)(C)c1cccc(C=O)c1

1: C1-C2-C5-C6 180°; C8-C9-C10-O11 180° | 0.00
2: C1-C2-C5-C6 0°; C8-C9-C10-O11 -180° | 0.12

CC(C)(C)c1cccc([Si](C)(C)C)c1

1: C1-C2-C5-C6 120°; C8-C9-Si10-C11 180° | 0.00
2: C1-C2-C5-C6 0°; C8-C9-Si10-C11 0° | 0.03

CC(C)c1cccc(-c2ccc(Cl)cc2)c1

1: C1-C2-C4-C5 114°; C7-C8-C9-C10 -40° | 0.00
2: C1-C2-C4-C5 -68°; C7-C8-C9-C10 37° | 0.07

CC(C)c1cccc(-c2ccccc2)c1

1: C1-C2-C4-C5 -113°; C7-C8-C9-C10 -141° | 0.00
2: C1-C2-C4-C5 61°; C7-C8-C9-C10 141° | 0.05

CC(C)c1cccc(C(F)F)c1

1: C1-C2-C4-C5 -118°; C7-C8-C9-F10 -150° | 0.00
2: C1-C2-C4-C5 63°; C7-C8-C9-F10 31° | 0.06